Reaction enthalpies from bond strengths (computed, isolated molecules, 298.15 K, bond dissociation enthalpies in kJ/mol, ±2 kJ/mol):

NC(=O)COC(=O)C(O)C=O + hydrogen sulfide, S → NS + O=CCOC(=O)C(O)C=O: ΔH 152.9 kJ/mol
  broken: N-C in NC(=O)COC(=O)C(O)C=O 428.4, S-H in hydrogen sulfide, S 380.5
  formed: N-S in NS 278.6, C-H in O=CCOC(=O)C(O)C=O 377.4

NC(=O)COC(=O)C(O)F + hydrogen bromide, Br → OC(F)Br + NC(=O)COC=O: ΔH 37.2 kJ/mol
  broken: C-C in NC(=O)COC(=O)C(O)F 381.2, Br-H in hydrogen bromide, Br 364.7
  formed: C-Br in OC(F)Br 292.2, C-H in NC(=O)COC=O 416.5

NC(=O)COC(=O)C(O)[N+](=O)[O-] + hydrogen, [H][H] → O=[NH+][O-] + NC(=O)COC(=O)CO: ΔH -26.9 kJ/mol
  broken: N-C in NC(=O)COC(=O)C(O)[N+](=O)[O-] 185.5, H-H in hydrogen, [H][H] 435.4
  formed: N-H in O=[NH+][O-] 294.5, C-H in NC(=O)COC(=O)CO 353.3